## Geometry, computed (gas phase, Å, at the energy minimum)

21
C8H11NS
C 0.92 1.73 0.49
C -1.55 -1.14 -0.30
H 1.28 -1.01 0.89
S -1.17 -0.03 2.12
H 2.26 -0.38 -0.43
C 0.02 2.89 0.50
H -1.16 -2.91 -1.33
N -0.73 3.76 0.50
H -2.61 -1.36 -0.20
C -1.08 0.16 0.30
H 1.27 -2.72 -0.83
H 1.85 2.02 0.00
C 1.24 -0.67 -0.15
H 0.17 0.80 -1.28
H 1.15 1.47 1.52
C 0.74 -1.79 -1.05
C -0.74 -2.00 -0.90
H -1.36 1.26 2.41
H -1.79 0.95 0.05
H 0.97 -1.56 -2.10
C 0.31 0.53 -0.23
SMILES: N#CC[C@H]1CCC=C[C@H]1S

21
C8H11NS
C 1.39 1.51 -0.54
H 1.05 2.55 -0.51
H 0.25 0.98 1.17
H -2.32 0.51 1.17
C 1.59 1.14 -1.95
C -0.27 -1.78 0.62
H -2.29 -2.15 1.01
S 2.28 -1.05 1.30
H 2.35 1.45 -0.03
C 0.83 -0.84 0.21
H -0.93 0.25 -1.53
C 0.36 0.61 0.14
H -1.30 1.73 -0.66
H 1.62 -0.82 2.44
N 1.73 0.81 -3.04
H 0.03 -2.78 0.88
H -2.97 -0.17 -0.30
C -1.56 -1.42 0.67
C -1.01 0.69 -0.54
C -2.05 -0.06 0.28
H 1.22 -1.14 -0.77
SMILES: N#CC[C@H]1CCC=C[C@@H]1S

32
C14H16N2
C -0.71 -0.25 -0.50
C -1.70 0.55 -1.04
C 0.14 2.90 1.15
H -2.87 1.07 -2.77
C -0.25 -0.08 0.93
H -1.00 -2.08 1.47
N -0.61 3.56 1.75
H 0.72 2.01 -0.63
H 0.92 1.09 3.08
C 0.77 -1.73 2.53
H -2.77 -0.30 -4.76
H 2.57 1.20 2.49
C -1.49 -0.52 -3.20
C 1.65 0.61 2.42
H -2.18 1.30 -0.42
C -0.20 -1.39 1.67
H -0.98 0.57 1.43
H 2.83 -1.20 2.44
C 1.12 0.63 0.99
H -1.66 -1.52 -4.96
C -0.50 -1.34 -2.66
H 2.07 -0.84 3.96
C 1.06 2.04 0.41
C -2.09 0.43 -2.37
N -1.83 -0.62 -4.55
H 1.81 0.06 0.36
H -0.02 -2.09 -3.28
H 0.74 -2.70 3.00
C 1.91 -0.82 2.89
C -0.12 -1.21 -1.33
H 2.04 2.50 0.43
H 0.65 -1.86 -0.93
SMILES: N#CC[C@H]1CCC=C[C@@H]1c1ccc(N)cc1

30
C14H13NO2
H -3.10 0.52 1.07
H -3.61 -0.33 -0.38
C 4.83 -1.41 -0.53
C 1.64 -0.74 1.26
H -1.69 3.55 -0.66
H 3.42 -1.86 1.69
H -1.20 -0.43 -1.10
H 0.23 2.69 0.48
C -0.43 0.58 0.64
N 5.89 -1.82 -0.77
H 3.34 0.15 -2.09
C 0.97 0.08 0.35
C 2.90 -1.23 0.98
H -3.77 2.23 -0.50
H -2.89 1.49 -1.81
H 1.16 -0.99 2.19
H -0.59 0.49 1.72
C -0.59 2.02 0.24
C -1.53 -1.66 0.58
O -1.36 -1.90 1.75
C 2.86 -0.10 -1.16
C -1.67 2.51 -0.39
C -2.86 1.67 -0.73
C 3.52 -0.91 -0.23
H -1.93 -3.44 0.19
H 1.09 1.02 -1.58
C -2.86 0.35 0.02
C -1.47 -0.30 -0.05
C 1.59 0.39 -0.86
O -1.87 -2.62 -0.31
SMILES: N#Cc1ccc([C@H]2C=CCC[C@@H]2C(=O)O)cc1